Heats of reaction, computed (isolated molecules, 298.15 K, from a machine-learned potential, ±0.7 kcal/mol)

reaction	type	reaction enthalpy (kcal/mol)
ethane (CC) + CSC1CCCC(C)O1 → CCC1CCCC(SC)O1 + methane (C)	reverse of the exchange of groups with methane	-2.9
acetic acid (CC(=O)O) + CON1CC(O)CC1=O → CON1CC(OC(C)=O)CC1=O + water (O)	reverse of the hydrolysis of the C(=O)-O bond	-3.6
CC(=O)Oc1ncc([N+](=O)[O-])cc1C(=O)O + water (O) → CC(=O)Oc1ncccc1C(=O)O + nitric acid (O[N+](=O)[O-])	reverse of the nitration of the aromatic ring with nitric acid	26.7
OC1CCCCC1C1CC1Cl + hydrogen chloride (Cl) → OC1CCCCC1C1CC1 + chlorine (ClCl)	reverse of the chlorination of a saturated carbon	27.2
COc1cc([N+](=O)[O-])c(S(C)(=O)=O)cc1S + water (O) → COc1ccc(S(C)(=O)=O)cc1S + nitric acid (O[N+](=O)[O-])	reverse of the nitration of the aromatic ring with nitric acid	23.1
OCc1cccc(S)c1 + hydrogen chloride (Cl) → Sc1cccc(CCl)c1 + water (O)	reverse of the exchange of chlorine for hydroxyl	-5.6